# Calculated bond dissociation enthalpies (gas phase, 298.15 K, ±0.6 kcal/mol)

## CON1CC(c2ccccc2)CC1=O

| bond | radicals formed | bond dissociation enthalpy (kcal/mol) |
| --- | --- | --- |
| C-O | [CH3] + [O]N1CC(c2ccccc2)CC1=O | 57.4 |
| N-O | C[O] + O=C1CC(c2ccccc2)C[N]1 | 59.9 |
| C-H | CON1C[C](c2ccccc2)CC1=O + [H] | 85.5 |
| C-H | CON1[CH]C(c2ccccc2)CC1=O + [H] | 94.1 |
| C-H | CON1CC(c2ccccc2)[CH]C1=O + [H] | 94.8 |
| C-H | [CH2]ON1CC(c2ccccc2)CC1=O + [H] | 98.8 |
| C-C | CON1C[CH]CC1=O + [c]1ccccc1 | 101.4 |
| C-H | CON1CC(c2[c]cccc2)CC1=O + [H] | 112.1 |
| C-H | CON1CC(c2c[c]ccc2)CC1=O + [H] | 112.7 |
| C-H | CON1CC(c2cc[c]cc2)CC1=O + [H] | 113.1 |

## CS(=O)(=O)C1CC(=O)N(C#N)C1

| bond | radicals formed | bond dissociation enthalpy (kcal/mol) |
| --- | --- | --- |
| C-S | C[S](=O)=O + N#CN1C[CH]CC1=O | 67.6 |
| C-S | [CH3] + N#CN1CC([S](=O)=O)CC1=O | 74.0 |
| C-H | CS(=O)(=O)C1[CH]N(C#N)C(=O)C1 + [H] | 94.3 |
| C-H | CS(=O)(=O)C1[CH]C(=O)N(C#N)C1 + [H] | 94.4 |
| C-H | CS(=O)(=O)[C]1CC(=O)N(C#N)C1 + [H] | 98.5 |
| C-H | [CH2]S(=O)(=O)C1CC(=O)N(C#N)C1 + [H] | 104.7 |
| C-N | CS(=O)(=O)C1C[N]C(=O)C1 + [C]#N | 114.8 |